## Electron affinities of radicals, calculated (gas phase, 298.15 K, from a machine-learned potential, ±2 kJ/mol)

| radical | anion | electron affinity (kJ/mol) |
| --- | --- | --- |
| COc1cccc([N]C(=O)CF)c1 | COc1cccc([N-]C(=O)CF)c1 | 287 |
| COc1cccc(NC(=O)[CH]F)c1 | COc1cccc(NC(=O)[CH-]F)c1 | 180 |
| COc1cccc([N]C(=O)CN(C)C)c1 | COc1cccc([N-]C(=O)CN(C)C)c1 | 271 |
| COc1cccc(NC(=O)[CH]N(C)C)c1 | COc1cccc(NC(=O)[CH-]N(C)C)c1 | 155 |
| COc1cccc([N]C(=O)CN)c1 | COc1cccc([N-]C(=O)CN)c1 | 274 |
| COc1cccc(NC(=O)[CH]N)c1 | COc1cccc(NC(=O)[CH-]N)c1 | 134 |